Reaction thermochemistry (computed, isolated molecules, 298.15 K, machine-learned potential, ±3 kJ/mol)

| reaction | type | heat of reaction (kJ/mol) | ΔG (kJ/mol) | log10 K |
| --- | --- | --- | --- | --- |
| CC#CCC(=O)NCc1ccc(Cl)cc1 + O → CC#CCC(=O)O + NCc1ccc(Cl)cc1 | hydrolysis of the C(=O)-N bond | 41 | 30 | -5.2 |
| CN(C)CCCCCF + C → CCCF + CCCN(C)C | exchange of groups with methane | 12 | 2 | -0.3 |